Computed positions (Å) and forces (eV/Å, ±0.009), a distorted molecule. Atoms in the order of the SMILES, hydrogens last

c1ccc([C@H]2CSCS2)cc1

Energy above the relaxed shape: 5.130 eV

atom x y z Fx Fy Fz
C1 1.005 -1.700 -2.524 0.232 -5.332 -4.652
C2 1.696 -0.796 -1.948 7.239 3.859 -2.426
C3 1.153 -0.147 -0.975 0.852 8.355 9.261
C4 -0.026 -0.269 -0.284 -1.531 -4.295 -6.820
C5 -0.685 0.406 0.783 -2.249 0.664 1.473
C6 0.112 0.250 2.036 -0.857 -1.887 2.202
S7 -0.497 1.377 3.455 -0.026 -0.385 -2.750
C8 -1.021 2.660 2.174 6.937 1.598 0.369
S9 -0.642 2.173 0.459 -0.600 0.512 0.558
C10 -0.748 -1.166 -1.215 -7.281 0.627 9.347
C11 -0.259 -1.973 -2.075 1.226 -3.583 -5.185
H12 1.497 -2.292 -3.341 -0.892 0.471 0.711
H13 2.711 -0.291 -2.350 -2.255 -1.890 0.819
H14 1.695 0.782 -0.378 -0.184 -2.161 -1.992
H15 -1.772 -0.044 0.942 2.102 1.093 -0.468
H16 -0.126 -0.841 2.319 1.019 1.545 0.170
H17 1.161 0.454 1.847 0.030 -0.212 0.185
H18 -1.962 2.936 2.296 -4.143 1.048 0.607
H19 -0.260 3.652 2.369 -2.337 -2.543 -0.499
H20 -1.922 -1.661 -0.658 3.064 1.894 -1.882
H21 -0.753 -2.766 -2.665 -0.348 0.623 0.972